Calculated reaction energies (gas phase, 298.15 K, from a machine-learned potential, ±3 kJ/mol):

reaction                                                                      type                                  ΔH (kJ/mol)
C#CC(C)CC(=O)OC + methane, C ⇌ propyne, C#CC + CCCC(=O)OC                     exchange of groups with methane       12.5
C#CC(C)CC(=O)OC + water, O ⇌ C#CC(C)CC(=O)O + methanol, CO                    hydrolysis of the C(=O)-O bond        20.8
C#CC(C)CC(=O)OC + chlorine, ClCl ⇌ C#CC(C)CC(=O)OCCl + hydrogen chloride, Cl  chlorination of a saturated carbon    -110.3
C#CC(C)CC(=O)OC + methane, C ⇌ ethylacetylene, C#CCC + CCC(=O)OC              exchange of groups with methane       14.8
C#CC(C)CC(=O)OC + hydrogen, [H][H] ⇌ C=CC(C)CC(=O)OC                          hydrogenation of the C#C bond to C=C  -168.4
C#CC(C)CC(=O)OC + chlorine, ClCl ⇌ C#CC(CCl)CC(=O)OC + hydrogen chloride, Cl  chlorination of a saturated carbon    -116.3